Computed effects of one substituent (gas phase, 298.15 K, from a machine-learned potential, ±0.02 eV)

**Bond dissociation enthalpy**

substituent: molecule, product, bond dissociation enthalpy (eV)
2-thienyl: O=C(COC(F)(F)F)Cc1cccs1, O=[C]COC(F)(F)F + [CH2]c1cccs1, 3.065
cyano: N#CCC(=O)COC(F)(F)F, [CH2]C#N + O=[C]COC(F)(F)F, 3.249
amino: NCC(=O)COC(F)(F)F, [CH2]N + O=[C]COC(F)(F)F, 3.426
fluoromethyl: O=C(CCF)COC(F)(F)F, O=[C]COC(F)(F)F + [CH2]CF, 3.718
H: CC(=O)COC(F)(F)F, [CH3] + O=[C]COC(F)(F)F, 3.761
methylsulfonyl: CS(=O)(=O)CC(=O)COC(F)(F)F, [CH2]S(C)(=O)=O + O=[C]COC(F)(F)F, 3.762

**Proton affinity**

substituent: molecule, product, proton affinity (eV)
methylsulfonyl: CS(=O)(=O)C(C#N)CC=O, CS(=O)(=O)C(C#[NH+])CC=O, 8.047
difluoromethyl: N#CC(CC=O)C(F)F, [NH+]#CC(CC=O)C(F)F, 8.105
hydroxy: N#CC(O)CC=O, [NH+]#CC(O)CC=O, 8.148
mercapto: N#CC(S)CC=O, [NH+]#CC(S)CC=O, 8.298
H: N#CCCC=O, [NH+]#CCCC=O, 8.317
methyl: CC(C#N)CC=O, CC(C#[NH+])CC=O, 8.417
4-fluorophenyl: N#CC(CC=O)c1ccc(F)cc1, [NH+]#CC(CC=O)c1ccc(F)cc1, 8.420
isopropyl: CC(C)C(C#N)CC=O, CC(C)C(C#[NH+])CC=O, 8.503

fluoro: CC(C)COC(=O)C(O)F, CC(C)COC(=[OH+])C(O)F, 8.415
trifluoromethyl: CC(C)COC(=O)C(O)C(F)(F)F, CC(C)COC(=[OH+])C(O)C(F)(F)F, 8.463
chloro: CC(C)COC(=O)C(O)Cl, CC(C)COC(=[OH+])C(O)Cl, 8.471
methylsulfonyl: CC(C)COC(=O)C(O)S(C)(=O)=O, CC(C)COC(=[OH+])C(O)S(C)(=O)=O, 8.654
mercapto: CC(C)COC(=O)C(O)S, CC(C)COC(=[OH+])C(O)S, 8.705
carboxy: CC(C)COC(=O)C(O)C(=O)O, CC(C)COC(=[OH+])C(O)C(=O)O, 8.707
ethynyl: C#CC(O)C(=O)OCC(C)C, C#CC(O)C(=[OH+])OCC(C)C, 8.746
H: CC(C)COC(=O)CO, CC(C)COC(=[OH+])CO, 8.779
acetyl: CC(=O)C(O)C(=O)OCC(C)C, CC(=O)C(O)C(=[OH+])OCC(C)C, 8.862
vinyl: C=CC(O)C(=O)OCC(C)C, C=CC(O)C(=[OH+])OCC(C)C, 8.874
amino: CC(C)COC(=O)C(N)O, CC(C)COC(=[OH+])C(N)O, 8.903
tert-butyl: CC(C)COC(=O)C(O)C(C)(C)C, CC(C)COC(=[OH+])C(O)C(C)(C)C, 9.014